# Bonds broken and formed, computed (gas phase, 298.15 K, bond dissociation enthalpies in kcal/mol, machine-learned potential, ±0.6 kcal/mol)

CS(=O)(=O)C1CCN(C(=O)O)CC1 + S → CS(=O)(=O)C1CCN(S)CC1 + O=CO
Broken: N-C in CS(=O)(=O)C1CCN(C(=O)O)CC1 97.7, S-H in S 90.9
Formed: N-S in CS(=O)(=O)C1CCN(S)CC1 63.6, C-H in O=CO 98.4
ΔH = 188.6 - 162.0 = 26.6 kcal/mol